**Bond strengths, calculated (gas phase, 298.15 K, some bonds left out, from a machine-learned potential, ±2 kJ/mol)**

**C=CCC(C#CC)=NO**

| bond | radicals formed | bond dissociation enthalpy (kJ/mol) |
| --- | --- | --- |
| N-O | C=CCC(=[N])C#CC + [OH] | 267.3 |
| C-C | [CH2]C=C + CC#C[C]=NO | 323.9 |
| C-H | C=C[CH]C(C#CC)=NO + [H] | 326.6 |
| O-H | C=CCC(C#CC)=N[O] + [H] | 354.8 |
| C-C | [CH]=C + [CH2]C(C#CC)=NO | 367.5 |
| C-H | [CH2]C#CC(CC=C)=NO + [H] | 370.4 |
| C-H | C=[C]CC(C#CC)=NO + [H] | 454.0 |
| C-H | [CH]=CCC(C#CC)=NO + [H] | 466.2 |
| C-C | [C]#CC(CC=C)=NO + [CH3] | 526.1 |
| C-C | C=CC[C]=NO + [C]#CC | 548.0 |

**OCc1cc(Cc2ccccc2)ccn1**

| bond | radicals formed | bond dissociation enthalpy (kJ/mol) |
| --- | --- | --- |
| C-H | O[CH]c1cc(Cc2ccccc2)ccn1 + [H] | 333.4 |
| C-H | OCc1cc([CH]c2ccccc2)ccn1 + [H] | 349.6 |
| C-O | [OH] + [CH2]c1cc(Cc2ccccc2)ccn1 | 355.1 |
| C-C | OCc1c[c]ccn1 + [CH2]c1ccccc1 | 381.0 |
| C-C | [CH2]c1ccnc(CO)c1 + [c]1ccccc1 | 384.0 |
| C-C | [CH2]O + [c]1cc(Cc2ccccc2)ccn1 | 409.6 |
| O-H | [O]Cc1cc(Cc2ccccc2)ccn1 + [H] | 445.4 |
| C-H | OCc1cc(Cc2ccccc2)c[c]n1 + [H] | 453.4 |
| C-H | OCc1cc(Cc2[c]cccc2)ccn1 + [H] | 471.5 |
| C-H | OCc1cc(Cc2c[c]ccc2)ccn1 + [H] | 471.5 |
| C-H | OCc1cc(Cc2cc[c]cc2)ccn1 + [H] | 473.0 |
| C-H | OCc1[c]c(Cc2ccccc2)ccn1 + [H] | 473.9 |
| C-H | OCc1cc(Cc2ccccc2)[c]cn1 + [H] | 477.6 |

**CC(=O)NCSCCN**

| bond | radicals formed | bond dissociation enthalpy (kJ/mol) |
| --- | --- | --- |
| C-S | [CH2]NC(C)=O + NCC[S] | 287.7 |
| C-C | [CH2]SCNC(C)=O + [CH2]N | 321.9 |
| C-S | CC(=O)NC[S] + [CH2]CN | 322.1 |
| C-N | [CH2]CSCNC(C)=O + [NH2] | 356.5 |
| C-H | CC(=O)NCSC[CH]N + [H] | 367.4 |
| C-C | [CH3] + NCCSCN[C]=O | 368.0 |
| C-H | CC(=O)N[CH]SCCN + [H] | 374.9 |
| C-N | CC([NH])=O + [CH2]SCCN | 375.8 |
| C-H | CC(=O)NCS[CH]CN + [H] | 395.3 |
| C-N | C[C]=O + [NH]CSCCN | 406.3 |
| C-H | [CH2]C(=O)NCSCCN + [H] | 411.8 |
| N-H | CC(=O)NCSCC[NH] + [H] | 420.5 |
| N-H | CC(=O)[N]CSCCN + [H] | 450.8 |

**COP(=O)(OC)c1ccc(SC)o1**

| bond | radicals formed | bond dissociation enthalpy (kJ/mol) |
| --- | --- | --- |
| C-S | COP(=O)(OC)c1ccc([S])o1 + [CH3] | 258.0 |
| C-O | [CH3] + COP([O])(=O)c1ccc(SC)o1 | 349.9 |
| C-S | COP(=O)(OC)c1cc[c]o1 + C[S] | 391.5 |
| C-H | [CH2]Sc1ccc(P(=O)(OC)OC)o1 + [H] | 400.7 |
| C-H | [CH2]OP(=O)(OC)c1ccc(SC)o1 + [H] | 418.8 |
| C-P | CO[P](=O)OC + CSc1cc[c]o1 | 455.2 |
| O-P | C[O] + CO[P](=O)c1ccc(SC)o1 | 463.7 |
| C-H | COP(=O)(OC)c1c[c]c(SC)o1 + [H] | 504.1 |
| C-H | COP(=O)(OC)c1[c]cc(SC)o1 + [H] | 505.1 |

**Cc1cccc(C(=O)NCCO)c1**

| bond | radicals formed | bond dissociation enthalpy (kJ/mol) |
| --- | --- | --- |
| C-C | [CH2]NC(=O)c1cccc(C)c1 + [CH2]O | 343.2 |
| C-H | [CH2]c1cccc(C(=O)NCCO)c1 + [H] | 376.7 |
| C-H | Cc1cccc(C(=O)NC[CH]O)c1 + [H] | 387.4 |
| C-H | Cc1cccc(C(=O)N[CH]CO)c1 + [H] | 391.9 |
| C-N | Cc1cccc([C]=O)c1 + [NH]CCO | 403.5 |
| C-N | Cc1cccc(C([NH])=O)c1 + [CH2]CO | 404.9 |
| C-O | [CH2]CNC(=O)c1cccc(C)c1 + [OH] | 405.8 |
| C-C | Cc1c[c]ccc1 + O=[C]NCCO | 427.4 |
| C-C | [CH3] + O=C(NCCO)c1c[c]ccc1 | 434.3 |
| N-H | Cc1cccc(C(=O)[N]CCO)c1 + [H] | 442.5 |
| O-H | Cc1cccc(C(=O)NCC[O])c1 + [H] | 443.0 |
| C-H | Cc1[c]c(C(=O)NCCO)ccc1 + [H] | 462.9 |
| C-H | Cc1cc[c]c(C(=O)NCCO)c1 + [H] | 464.4 |
| C-H | Cc1c[c]cc(C(=O)NCCO)c1 + [H] | 472.0 |
| C-H | Cc1[c]ccc(C(=O)NCCO)c1 + [H] | 472.0 |

**NC(=O)C1(O)CCC1F**

| bond | radicals formed | bond dissociation enthalpy (kJ/mol) |
| --- | --- | --- |
| C-C | N[C]=O + O[C]1CCC1F | 361.7 |
| C-O | NC(=O)[C]1CCC1F + [OH] | 397.4 |
| C-H | NC(=O)C1(O)CC[C]1F + [H] | 419.7 |
| C-H | NC(=O)C1(O)C[CH]C1F + [H] | 424.4 |
| C-N | [NH2] + O=[C]C1(O)CCC1F | 425.9 |
| C-H | NC(=O)C1(O)[CH]CC1F + [H] | 426.7 |
| O-H | NC(=O)C1([O])CCC1F + [H] | 434.8 |
| N-H | [NH]C(=O)C1(O)CCC1F + [H] | 472.9 |
| C-F | NC(=O)C1(O)[CH]CC1 + [F] | 485.3 |

**CN(C)c1ccc(OS(C)(=O)=O)o1**

| bond | radicals formed | bond dissociation enthalpy (kJ/mol) |
| --- | --- | --- |
| O-S | CN(C)c1ccc([O])o1 + C[S](=O)=O | 123.0 |
| C-N | [CH3] + C[N]c1ccc(OS(C)(=O)=O)o1 | 253.2 |
| C-H | [CH2]N(C)c1ccc(OS(C)(=O)=O)o1 + [H] | 386.5 |
| C-H | [CH2]S(=O)(=O)Oc1ccc(N(C)C)o1 + [H] | 439.1 |
| C-N | C[N]C + CS(=O)(=O)Oc1cc[c]o1 | 439.8 |
| C-O | CN(C)c1cc[c]o1 + CS([O])(=O)=O | 443.9 |
| C-H | CN(C)c1[c]cc(OS(C)(=O)=O)o1 + [H] | 504.5 |
| C-H | CN(C)c1c[c]c(OS(C)(=O)=O)o1 + [H] | 507.8 |

**C[Si](C)(c1nnns1)C(O)S**

| bond | radicals formed | bond dissociation enthalpy (kJ/mol) |
| --- | --- | --- |
| C-S | C[Si](C)([CH]O)c1nnns1 + [SH] | 274.9 |
| C-O | C[Si](C)([CH]S)c1nnns1 + [OH] | 341.9 |
| C-Si | C[Si](C)c1nnns1 + O[CH]S | 342.3 |
| S-H | C[Si](C)(c1nnns1)C(O)[S] + [H] | 353.4 |
| C-H | C[Si](C)([C](O)S)c1nnns1 + [H] | 365.6 |
| C-Si | [CH3] + C[Si](c1nnns1)C(O)S | 384.8 |
| O-H | C[Si](C)(c1nnns1)C([O])S + [H] | 399.7 |
| C-H | [CH2][Si](C)(c1nnns1)C(O)S + [H] | 424.3 |
| C-Si | C[Si](C)C(O)S + [c]1nnns1 | 470.5 |